Reaction thermochemistry (computed, isolated molecules, 298.15 K, machine-learned potential, ±0.6 kcal/mol)

reaction: type, ΔH (kcal/mol), ΔG (kcal/mol)
C=NOC(=O)CS + ClCl (chlorine) → C=NOC(=O)C(S)Cl + Cl (hydrogen chloride): chlorination of a saturated carbon, -24.8, -24.4
C=NOC(=O)CS + C (methane) → C=NOC=O + CCS: exchange of groups with methane, 5.3, 3.4
C=NOC(=O)CS + [H][H] (hydrogen) → CNOC(=O)CS: hydrogenation of the C=N bond, -22.4, -14.0
C=NOC(=O)CS + C (methane) → C=NOC(C)=O + CS (methanethiol): exchange of groups with methane, 0.5, -1.5
C=NOC(=O)CS(C)=O + [H][H] (hydrogen) → CNOC(=O)CS(C)=O: hydrogenation of the C=N bond, -22.7, -13.8
C=NOC(=O)CS(C)=O + ClCl (chlorine) → C=NOC(=O)CS(=O)CCl + Cl (hydrogen chloride): chlorination of a saturated carbon, -25.3, -24.5
C=NOC(=O)CS(C)=O + ClCl (chlorine) → C=NOC(=O)C(Cl)S(C)=O + Cl (hydrogen chloride): chlorination of a saturated carbon, -24.0, -23.4
C=NOC(=O)CS(C)=O + C (methane) → C=NOC=O + CCS(C)=O: exchange of groups with methane, 4.7, 2.7
C=NOC(=O)C[N+](=O)[O-] + C (methane) → C=NOC=O + CC[N+](=O)[O-]: exchange of groups with methane, 0.9, -1.6
C=NOC(=O)C[N+](=O)[O-] + [H][H] (hydrogen) → CNOC(=O)C[N+](=O)[O-]: hydrogenation of the C=N bond, -21.1, -13.1
C=NOC(=O)C[N+](=O)[O-] + 3 [H][H] (hydrogen) → C=NOC(=O)CN + 2 O (water): reduction of the nitro group with hydrogen, -109.6, -106.7
C=NOC(=O)C[N+](=O)[O-] + ClCl (chlorine) → C=NOC(=O)C(Cl)[N+](=O)[O-] + Cl (hydrogen chloride): chlorination of a saturated carbon, -20.7, -19.7
CC(=O)ON=CBr + [H][H] (hydrogen) → CC(=O)ONCBr: hydrogenation of the C=N bond, -24.5, -15.5
CC(=O)ON=CBr + Cl (hydrogen chloride) → CC(=O)ON=CCl + Br (hydrogen bromide): exchange of bromine for chlorine, 1.3, 1.3
CC(=O)ON=CBr + ClCl (chlorine) → O=C(CCl)ON=CBr + Cl (hydrogen chloride): chlorination of a saturated carbon, -22.1, -21.2
CC(=O)ON=CBr + C (methane) → CC (ethane) + O=CON=CBr: exchange of groups with methane, 9.3, 9.2